Bonds broken and formed, calculated (gas phase, 298.15 K, bond dissociation enthalpies in kJ/mol, machine-learned potential, ±2 kJ/mol)

CCC1CC(O)CO1 + O → CO + CC1CC(O)CO1: ΔH 62.6 kJ/mol
  broken: C-C in CCC1CC(O)CO1 380.2, O-H in O 496.4
  formed: C-O in CO 384.1, C-H in CC1CC(O)CO1 429.9

ClC1C=CCC=C1 + CCl → CC1(Cl)C=CCC=C1 + Cl: ΔH -47.2 kJ/mol
  broken: C-H in ClC1C=CCC=C1 316.6, C-Cl in CCl 349.7
  formed: C-C in CC1(Cl)C=CCC=C1 282.4, H-Cl in Cl 431.1